## Calculated electron affinities of radicals (isolated molecules, 298.15 K, ±0.5 kcal/mol)

radical: anion; electron affinity (kcal/mol)
CSC1CC[C](S(C)(=O)=O)C1: CSC1CC[C-](S(C)(=O)=O)C1; 42.2
[CH2]S(=O)(=O)C1CCC(SC)C1: [CH2-]S(=O)(=O)C1CCC(SC)C1; 55.6
[C]#Cc1nc2c(N)nnc(COC)c2n1C(N)=O: [C-]#Cc1nc2c(N)nnc(COC)c2n1C(N)=O; 100.4
C#Cc1nc2c([NH])nnc(COC)c2n1C(N)=O: C#Cc1nc2c([NH-])nnc(COC)c2n1C(N)=O; 64.6
C#Cc1nc2c(N)nnc(COC)c2n1C([NH])=O: C#Cc1nc2c(N)nnc(COC)c2n1C([NH-])=O; 92.6
[NH]C(=O)N1CCC(O)CC1: [NH-]C(=O)N1CCC(O)CC1; 63.7
NC(=O)N1CCC([O])CC1: NC(=O)N1CCC([O-])CC1; 51.3